## Geometry, computed (isolated molecules, Å, at the energy minimum)

### O=[N+]([O-])[C@@H]1C=C1C1CC1, C6H7NO2

Rotational constants (GHz): 2.916, 1.196, 1.054

16
C6H7NO2
C 0.74 -1.67 0.03
H 1.22 -2.51 -0.45
H -0.26 2.64 -1.68
C 1.24 -0.30 -0.35
C -0.25 1.84 -0.97
C -0.99 1.24 0.15
H 2.53 -1.16 1.23
O -2.34 -0.07 -1.24
N -2.24 0.46 -0.14
O -3.07 0.41 0.75
H -1.09 1.67 1.14
H 0.98 -0.43 1.85
C 1.52 -0.87 1.02
C 0.27 0.77 -0.46
H 2.07 -0.25 -1.05
H -0.33 -1.77 0.18

### C[Si](C)(COC(F)(F)F)[C@@H]1CCc2ccoc2C1, C12H17F3O2Si

Rotational constants (GHz): 0.523, 0.217, 0.174

35
C12H17F3O2Si
H 1.83 -0.45 1.85
H 0.51 1.15 3.10
C 3.01 0.07 -0.95
C 0.09 0.15 2.97
F -1.46 1.68 -3.75
H 0.51 -1.60 1.80
H 0.41 1.13 0.46
H 3.60 -0.29 -1.80
Si 1.27 -0.60 -1.02
C -2.48 0.49 3.63
H 0.25 -2.86 -1.12
C -0.19 2.06 -3.57
H 0.30 -0.40 3.88
H 3.01 1.16 -0.99
O -3.29 0.18 1.57
C 0.26 0.04 0.43
H -0.55 -0.39 -2.73
C -1.94 0.07 1.51
C 0.75 -0.54 1.77
C 1.27 -2.46 -1.09
H 1.80 -2.82 -1.97
O 0.38 1.46 -2.52
H 3.52 -0.23 -0.04
F -0.19 3.37 -3.35
H 1.76 -2.88 -0.21
C -3.60 0.44 2.87
C -1.38 0.24 2.74
H -1.64 0.44 -0.56
C 0.46 0.02 -2.61
H -4.65 0.56 3.09
H -1.43 -1.24 -0.08
H -2.44 0.68 4.69
H 1.04 -0.26 -3.49
F 0.45 1.83 -4.72
C -1.24 -0.21 0.23

### O=S(=O)(c1cc2[nH]nc(CSc3cnn[nH]3)c2cn1)c1csnn1, C11H8N8O2S3

Rotational constants (GHz): 0.315, 0.166, 0.124

32
C11H8N8O2S3
H -3.67 1.58 -1.68
H -0.91 3.57 -1.22
N -1.09 -0.26 -2.04
C -1.64 0.95 -2.30
C -0.11 3.20 -1.86
C 0.92 2.46 -1.08
H -1.37 1.45 0.59
N -0.35 -3.98 -0.14
C 1.01 -0.41 1.79
C 2.00 1.03 0.26
H 3.11 -0.51 1.39
C -1.25 -3.27 2.02
S -1.81 -4.13 0.70
N -1.90 -1.04 -1.33
N 2.20 2.52 -1.42
N 2.84 1.66 -0.60
H 0.35 4.05 -2.37
N 0.51 -3.32 0.54
C 0.72 1.54 -0.01
C -0.37 1.07 0.74
C 0.04 -2.91 1.76
S 1.03 -1.89 2.79
O 0.30 -1.68 3.99
C -2.88 0.86 -1.71
N -0.22 0.10 1.62
S -0.85 2.20 -3.21
H 3.83 1.54 -0.70
N -3.00 -0.36 -1.12
C 2.18 -0.01 1.18
H -0.18 -0.60 -2.30
O 2.38 -2.37 2.80
H -1.83 -3.03 2.90

### CC[C@@]1(Br)[C@@H](CN)CC[C@@H](C(=O)O)[C@@H]1C, C11H20BrNO2

Rotational constants (GHz): 0.602, 0.383, 0.312

35
C11H20BrNO2
Br 1.96 -0.39 1.85
H -1.12 1.14 -1.93
H 0.38 1.90 1.52
H -2.31 -4.39 -0.05
H -0.22 -2.13 1.31
C 1.91 0.99 -0.63
H -1.42 2.86 0.40
N -1.66 1.55 -1.18
C 2.60 2.21 -0.05
C 0.30 -0.96 -0.43
H 2.68 0.27 -0.92
C 1.33 -1.96 -0.95
C -1.20 0.49 1.68
H -0.26 -0.57 -1.29
C 0.90 0.27 0.27
H 1.92 -2.37 -0.14
H 2.00 -1.50 -1.68
H -2.00 1.19 1.96
C -1.44 -2.76 -0.30
C -0.73 -1.67 0.46
H 0.82 -2.77 -1.46
C -0.16 1.23 0.85
H -0.73 0.16 2.61
H -0.01 2.79 -0.64
O -1.81 -3.78 0.50
H 1.38 1.26 -1.55
H -2.41 -0.38 0.13
H 3.28 2.64 -0.79
H 3.18 1.95 0.83
H 1.90 2.99 0.24
C -1.82 -0.72 0.98
H -2.47 -1.26 1.67
C -0.80 2.18 -0.18
O -1.72 -2.73 -1.47
H -2.24 2.26 -1.61

### CC[C@@]1(Br)[C@H](CN)CC[C@@H](C(=O)O)[C@@H]1C, C11H20BrNO2

Rotational constants (GHz): 0.581, 0.343, 0.315

35
C11H20BrNO2
H 2.26 -1.50 -1.54
C 0.31 -0.72 -0.94
H -2.02 -0.48 1.47
H 2.31 0.08 1.78
O -1.06 -0.53 -3.49
C -2.09 0.04 -0.62
H -0.40 3.21 2.25
C -1.17 -1.07 -1.14
H -1.40 -2.01 -0.63
H -0.41 0.43 3.14
H 3.65 1.35 0.15
C 2.12 -0.04 0.72
H 0.48 0.20 -1.50
H 0.93 -1.99 -2.57
H 1.12 -2.73 -0.97
C -0.06 1.20 2.45
C 2.59 1.20 -0.03
C 0.63 -0.37 0.52
C 1.21 -1.80 -1.53
H 2.70 -0.90 0.41
N -0.83 2.42 2.72
H 2.45 1.10 -1.11
H -0.82 2.64 3.71
C -1.78 0.37 0.83
H -3.13 -0.27 -0.73
C -1.47 -1.24 -2.61
H -2.51 -2.24 -3.79
H -2.39 1.21 1.16
C -0.31 0.74 1.02
H 2.07 2.10 0.30
H -0.10 1.59 0.36
Br 0.33 -1.99 1.65
H -1.94 0.92 -1.24
O -2.33 -2.26 -2.84
H 1.01 1.34 2.63

### NC[C@@H]1C[C@@H]1/C=C\c1ccc(F)cc1, C12H14FN

Rotational constants (GHz): 1.415, 0.332, 0.310

28
C12H14FN
H -3.54 -0.63 1.20
H -1.93 -0.63 0.98
C -1.43 0.17 -2.78
C 0.76 -1.48 -0.09
C -0.14 -1.24 -1.05
C 2.81 -0.75 1.10
H 1.20 2.59 2.17
H 1.01 -2.51 0.13
H -2.90 -1.31 -1.10
H -2.06 1.64 -1.26
H 4.56 -0.04 2.15
C -1.96 0.57 -1.45
C 2.94 1.36 2.20
C 0.92 0.74 1.10
N -2.79 -0.16 0.71
H 3.26 -1.69 0.82
H -0.60 -2.10 -1.52
H -0.11 0.96 0.85
C 3.54 0.17 1.84
F 3.64 2.25 2.92
C 1.64 1.66 1.85
H -1.78 -0.77 -3.19
C 1.49 -0.47 0.70
H -3.98 0.08 -0.98
C -0.53 0.08 -1.57
H 0.22 0.85 -1.48
H -1.22 0.94 -3.51
C -2.98 -0.28 -0.73